## Calculated bond lengths and angles of Cc1ncc(CO)cn1 (gas phase, atoms numbered as in the SMILES, hydrogens last)

bond	length (Å)
C1-C2	1.495
C2:N3	1.342
N3:C4	1.329
C4:C5	1.393
C5-C6	1.501
C6-O7	1.419
C5:C8	1.386
C8:N9	1.335
N9:C2	1.335

angle	value (degrees)
C1-C2-N3	117.1
C1-C2-N9	117.4
N3-C2-N9	125.5
C2-N3-C4	116.6
N3-C4-C5	122.9
C4-C5-C6	121.9
C4-C5-C8	115.4
C6-C5-C8	122.8
C5-C6-O7	112.6
C5-C8-N9	123.1
C8-N9-C2	116.5